Calculated forces (kJ/mol/nm, ±9) and positions (nm), distorted molecules. Atoms in the order of the SMILES, hydrogens last

# O=C(O)CNCCO

Energy above the relaxed shape: 23.2 kJ/mol

| atom | Fx (kJ/mol/nm) | Fy (kJ/mol/nm) | Fz (kJ/mol/nm) | x (nm) | y (nm) | z (nm) |
| --- | --- | --- | --- | --- | --- | --- |
| O1 | 581 | 389 | -385 | -0.0001 | 0.1308 | -0.1419 |
| C2 | -1044 | 833 | 139 | -0.1035 | 0.0855 | -0.1028 |
| O3 | 428 | -442 | 21 | -0.2197 | 0.1563 | -0.1037 |
| C4 | 1354 | -2142 | -963 | -0.1253 | -0.0509 | -0.0513 |
| N5 | -745 | 322 | -2086 | -0.0025 | -0.1323 | -0.0331 |
| C6 | -524 | 269 | 167 | 0.0664 | -0.1164 | 0.0912 |
| C7 | 1257 | -22 | 1731 | 0.1244 | 0.0200 | 0.1159 |
| O8 | 413 | -266 | 680 | 0.2199 | 0.0563 | 0.0189 |
| H9 | 33 | 262 | -87 | -0.1992 | 0.2414 | -0.1430 |
| H10 | -835 | 168 | 788 | -0.1736 | -0.0497 | 0.0428 |
| H11 | 271 | 442 | 684 | -0.1897 | -0.1032 | -0.1266 |
| H12 | -682 | -48 | 1143 | 0.0604 | -0.1213 | -0.1157 |
| H13 | 201 | 141 | -56 | -0.0029 | -0.1450 | 0.1718 |
| H14 | 642 | -511 | 177 | 0.1458 | -0.1876 | 0.0894 |
| H15 | -307 | -47 | -1120 | 0.1764 | 0.0179 | 0.2168 |
| H16 | -583 | 424 | -274 | 0.0495 | 0.0958 | 0.1301 |
| H17 | -459 | 225 | -557 | 0.1735 | 0.0907 | -0.0562 |

# Cc1ccc([C@@H](N[C@@H]2CO2)C(=O)O)cc1

Energy above the relaxed shape: 187.2 kJ/mol

| atom | Fx (kJ/mol/nm) | Fy (kJ/mol/nm) | Fz (kJ/mol/nm) | x (nm) | y (nm) | z (nm) |
| --- | --- | --- | --- | --- | --- | --- |
| C1 | 44 | -117 | -2731 | -0.3421 | 0.1492 | 0.1826 |
| C2 | -2187 | -1507 | -2169 | -0.2277 | 0.0732 | 0.1191 |
| C3 | 5415 | 1340 | 2862 | -0.2523 | -0.0179 | 0.0079 |
| C4 | -1274 | 2249 | 1580 | -0.1398 | -0.0859 | -0.0486 |
| C5 | -358 | 940 | 3383 | -0.0106 | -0.0599 | -0.0052 |
| C6 | 1450 | -989 | -2796 | 0.1040 | -0.1346 | -0.0570 |
| N7 | 632 | 1794 | 2 | 0.2161 | -0.0541 | -0.1131 |
| C8 | -4167 | -4935 | 187 | 0.1785 | 0.0594 | -0.1966 |
| C9 | 3178 | 4256 | -67 | 0.2583 | 0.1667 | -0.2143 |
| O10 | 138 | -230 | 166 | 0.1400 | 0.1846 | -0.1352 |
| C11 | -3393 | 238 | -1672 | 0.1708 | -0.2282 | 0.0432 |
| O12 | 1613 | -216 | 1144 | 0.2652 | -0.2006 | 0.1072 |
| O13 | -1744 | 3880 | -3893 | 0.0951 | -0.3431 | 0.0541 |
| C14 | 411 | -96 | -1931 | 0.0104 | 0.0236 | 0.1136 |
| C15 | 2671 | -1511 | -710 | -0.1018 | 0.0931 | 0.1649 |
| H16 | -233 | -286 | 2160 | -0.3406 | 0.1339 | 0.2845 |
| H17 | -237 | 319 | 80 | -0.3246 | 0.2541 | 0.1621 |
| H18 | 495 | 201 | 407 | -0.4388 | 0.1192 | 0.1377 |
| H19 | -3367 | -581 | -1335 | -0.3451 | -0.0270 | -0.0269 |
| H20 | 14 | -1269 | -1459 | -0.1609 | -0.1473 | -0.1292 |
| H21 | 690 | 853 | 1290 | 0.0648 | -0.2001 | -0.1442 |
| H22 | -1496 | -882 | -833 | 0.2882 | -0.0198 | -0.0428 |
| H23 | 1447 | 202 | 1223 | 0.1010 | 0.0317 | -0.2775 |
| H24 | -144 | -120 | -591 | 0.2597 | 0.2270 | -0.3031 |
| H25 | -340 | -511 | -1 | 0.3523 | 0.1828 | -0.1597 |
| H26 | 2994 | -3893 | 4658 | 0.1432 | -0.3837 | 0.1141 |
| H27 | -2356 | -260 | -344 | 0.1214 | 0.0420 | 0.1454 |
| H28 | 104 | 1130 | 1390 | -0.0831 | 0.1606 | 0.2413 |

# CC(=O)[C@@H](Cc1ccccc1)C(=O)O

Energy above the relaxed shape: 35.9 kJ/mol

| atom | Fx (kJ/mol/nm) | Fy (kJ/mol/nm) | Fz (kJ/mol/nm) | x (nm) | y (nm) | z (nm) |
| --- | --- | --- | --- | --- | --- | --- |
| C1 | 16 | 1 | -29 | 0.0723 | -0.0556 | 0.2105 |
| C2 | 35 | -2 | -8 | -0.0068 | 0.0664 | 0.1753 |
| O3 | -14 | 4 | 1 | -0.1106 | 0.0952 | 0.2325 |
| C4 | -2 | -13 | 20 | 0.0456 | 0.1536 | 0.0626 |
| C5 | -10 | 0 | -20 | -0.0390 | 0.1276 | -0.0646 |
| C6 | 86 | -87 | -71 | -0.0327 | -0.0163 | -0.1077 |
| C7 | 4967 | -2073 | -2889 | -0.1358 | -0.1047 | -0.0763 |
| C8 | 128 | 10 | -55 | -0.1261 | -0.2395 | -0.1097 |
| C9 | -36 | -10 | 16 | -0.0130 | -0.2872 | -0.1749 |
| C10 | -34 | -24 | 2 | 0.0901 | -0.1993 | -0.2074 |
| C11 | 16 | 52 | 19 | 0.0800 | -0.0649 | -0.1741 |
| C12 | 11 | 24 | -2 | 0.0410 | 0.3034 | 0.0914 |
| O13 | 3 | -5 | -3 | 0.1242 | 0.3779 | 0.0473 |
| O14 | -21 | -26 | 5 | -0.0637 | 0.3475 | 0.1615 |
| H15 | -9 | -1 | 0 | 0.1707 | -0.0248 | 0.2462 |
| H16 | -12 | -11 | 18 | 0.0209 | -0.1130 | 0.2869 |
| H17 | -1 | 11 | 11 | 0.0878 | -0.1161 | 0.1210 |
| H18 | 1 | 2 | 4 | 0.1494 | 0.1288 | 0.0411 |
| H19 | -13 | -14 | 12 | -0.0006 | 0.1930 | -0.1430 |
| H20 | -7 | 11 | 2 | -0.1422 | 0.1565 | -0.0442 |
| H21 | -5143 | 2143 | 2993 | -0.2133 | -0.0723 | -0.0311 |
| H22 | -7 | 0 | -1 | -0.2068 | -0.3069 | -0.0847 |
| H23 | 10 | -3 | -8 | -0.0053 | -0.3918 | -0.2007 |
| H24 | 18 | -3 | -9 | 0.1777 | -0.2356 | -0.2590 |
| H25 | 10 | -4 | -10 | 0.1602 | 0.0032 | -0.1995 |
| H26 | 6 | 18 | -2 | -0.1136 | 0.2701 | 0.1943 |